Bond lengths and angles, calculated (gas phase, atoms numbered as in the SMILES, hydrogens last)

NS(=O)(=O)[C@H](Oc1cncnn1)c1cccc(Cl)c1

bond: length (Å)
- N1-S2: 1.631
- S2=O3: 1.425
- S2=O4: 1.425
- S2-C5: 1.804
- C5-O6: 1.419
- O6-C7: 1.346
- C7:C8: 1.408
- C8:N9: 1.310
- N9:C10: 1.351
- C10:N11: 1.317
- N11:N12: 1.345
- C5-C13: 1.500
- C13:C14: 1.392
- C14:C15: 1.389
- C15:C16: 1.391
- C16:C17: 1.388
- C17-Cl18: 1.732
- C17:C19: 1.387
- N12:C7: 1.310
- C19:C13: 1.392
- N1-H20: 1.008
- N1-H21: 1.008
- C5-H22: 1.091
- C8-H23: 1.082
- C10-H24: 1.079
- C14-H25: 1.081
- C15-H26: 1.080
- C16-H27: 1.080
- C19-H28: 1.080

angle: value (degrees)
- N1-S2-O3: 108.9
- N1-S2-O4: 108.0
- N1-S2-C5: 103.3
- O3-S2-O4: 122.4
- O3-S2-C5: 105.3
- O4-S2-C5: 107.2
- S2-C5-O6: 105.3
- S2-C5-C13: 112.5
- O6-C5-C13: 112.8
- C5-O6-C7: 116.2
- O6-C7-C8: 117.0
- O6-C7-N12: 120.4
- C8-C7-N12: 122.6
- C7-C8-N9: 119.6

NS(=O)(=O)[C@H](Sc1ccccn1)[C@@H]1C[C@@H](F)CN1

bond: length (Å)
- N1-S2: 1.636
- S2=O3: 1.431
- S2=O4: 1.430
- S2-C5: 1.793
- C5-S6: 1.796
- S6-C7: 1.772
- C7:C8: 1.400
- C8:C9: 1.382
- C9:C10: 1.393
- C10:C11: 1.385
- C11:N12: 1.339
- C5-C13: 1.527
- C13-C14: 1.523
- C14-C15: 1.514
- C15-F16: 1.398
- C15-C17: 1.523
- C17-N18: 1.469
- N12:C7: 1.328
- N18-C13: 1.460
- N1-H19: 1.008
- N1-H20: 1.008
- C5-H21: 1.091
- C8-H22: 1.081
- C9-H23: 1.081
- C10-H24: 1.079
- C11-H25: 1.082
- C13-H26: 1.097
- C14-H27: 1.091
- C14-H28: 1.087
- C15-H29: 1.087
- C17-H30: 1.091
- C17-H31: 1.091
- N18-H32: 1.009

angle: value (degrees)
- N1-S2-O3: 108.8
- N1-S2-O4: 107.3
- N1-S2-C5: 103.7
- O3-S2-O4: 120.9
- O3-S2-C5: 108.0
- O4-S2-C5: 106.8
- S2-C5-S6: 111.7
- S2-C5-C13: 108.5
- S6-C5-C13: 111.1
- C5-S6-C7: 100.4
- S6-C7-C8: 116.3
- S6-C7-N12: 120.5
- C8-C7-N12: 123.2
- C7-C8-C9: 118.4

NS(=O)(=O)[C@H](c1[nH]c(O)nc1O)[C@H](O)c1ccns1

bond: length (Å)
- N1-S2: 1.625
- S2=O3: 1.430
- S2=O4: 1.432
- S2-C5: 1.800
- C5-C6: 1.478
- C6:N7: 1.406
- N7:C8: 1.341
- C8-O9: 1.334
- C8:N10: 1.311
- N10:C11: 1.369
- C11-O12: 1.347
- C5-C13: 1.556
- C13-O14: 1.407
- C13-C15: 1.499
- C15:C16: 1.370
- C16:C17: 1.415
- C17:N18: 1.320
- N18:S19: 1.644
- C11:C6: 1.364
- S19:C15: 1.706
- N1-H20: 1.010
- N1-H21: 1.010
- C5-H22: 1.092
- N7-H23: 1.007
- O9-H24: 0.962
- O12-H25: 0.962
- C13-H26: 1.096
- O14-H27: 0.966
- C16-H28: 1.078
- C17-H29: 1.081

angle: value (degrees)
- N1-S2-O3: 107.1
- N1-S2-O4: 106.5
- N1-S2-C5: 107.3
- O3-S2-O4: 120.5
- O3-S2-C5: 106.4
- O4-S2-C5: 108.4
- S2-C5-C6: 109.3
- S2-C5-C13: 108.8
- C6-C5-C13: 114.9
- C5-C6-N7: 124.2
- C5-C6-C11: 130.6
- N7-C6-C11: 103.9
- C6-N7-C8: 106.2
- N7-C8-O9: 120.1

NS(=O)(=O)[C@H](c1[nH]c(O)nc1O)[C@@H](O)c1ccns1

bond: length (Å)
- N1-S2: 1.623
- S2=O3: 1.429
- S2=O4: 1.438
- S2-C5: 1.803
- C5-C6: 1.476
- C6:N7: 1.403
- N7:C8: 1.337
- C8-O9: 1.337
- C8:N10: 1.312
- N10:C11: 1.369
- C11-O12: 1.347
- C5-C13: 1.546
- C13-O14: 1.417
- C13-C15: 1.498
- C15:C16: 1.369
- C16:C17: 1.417
- C17:N18: 1.318
- N18:S19: 1.646
- C11:C6: 1.364
- S19:C15: 1.708
- N1-H20: 1.008
- N1-H21: 1.008
- C5-H22: 1.092
- N7-H23: 1.006
- O9-H24: 0.962
- O12-H25: 0.961
- C13-H26: 1.094
- O14-H27: 0.967
- C16-H28: 1.077
- C17-H29: 1.080

angle: value (degrees)
- N1-S2-O3: 107.4
- N1-S2-O4: 109.4
- N1-S2-C5: 103.8
- O3-S2-O4: 120.5
- O3-S2-C5: 108.0
- O4-S2-C5: 106.5
- S2-C5-C6: 112.9
- S2-C5-C13: 107.2
- C6-C5-C13: 114.2
- C5-C6-N7: 125.0
- C5-C6-C11: 131.1
- N7-C6-C11: 103.9
- C6-N7-C8: 106.5
- N7-C8-O9: 120.3

NS(=O)(=O)[C@H](c1ccnc(Cl)n1)[C@H](C=O)[C@H]1CNCO1

bond: length (Å)
- N1-S2: 1.622
- S2=O3: 1.426
- S2=O4: 1.428
- S2-C5: 1.828
- C5-C6: 1.506
- C6:C7: 1.391
- C7:C8: 1.383
- C8:N9: 1.338
- N9:C10: 1.321
- C10-Cl11: 1.723
- C10:N12: 1.328
- C5-C13: 1.532
- C13-C14: 1.510
- C14=O15: 1.211
- C13-C16: 1.539
- C16-C17: 1.538
- C17-N18: 1.461
- N18-C19: 1.436
- C19-O20: 1.442
- N12:C6: 1.335
- O20-C16: 1.426
- N1-H21: 1.013
- N1-H22: 1.010
- C5-H23: 1.089
- C7-H24: 1.080
- C8-H25: 1.081
- C13-H26: 1.092
- C14-H27: 1.098
- C16-H28: 1.093
- C17-H29: 1.086
- C17-H30: 1.092
- N18-H31: 1.013
- C19-H32: 1.086
- C19-H33: 1.092

angle: value (degrees)
- N1-S2-O3: 106.1
- N1-S2-O4: 108.0
- N1-S2-C5: 107.3
- O3-S2-O4: 121.4
- O3-S2-C5: 107.3
- O4-S2-C5: 106.0
- S2-C5-C6: 109.4
- S2-C5-C13: 111.7
- C6-C5-C13: 110.9
- C5-C6-C7: 122.5
- C5-C6-N12: 115.7
- C7-C6-N12: 121.8
- C6-C7-C8: 116.6
- C7-C8-N9: 122.7